Computed geometry (isolated molecules, Å, at the energy minimum)

34
C14H19N
C 2.3931 -1.1016 1.2299
H 4.3655 -1.9039 1.5039
C 0.0992 -0.1247 0.8471
H -0.9418 -1.6331 -0.3632
H -4.5264 1.6665 0.1672
H -0.6485 -0.0936 -1.1784
H -0.1660 1.5575 2.2183
C -3.3412 -0.4625 -1.8846
H -4.9503 0.0985 0.8287
H 0.3030 2.0240 0.5987
C -0.3178 1.3301 1.1643
C 1.5441 -0.3019 0.4693
C 3.4165 0.1480 -1.0105
N 5.6136 -0.7867 -0.5616
C -2.2186 0.0367 0.2900
H 2.0037 -1.5974 2.1103
C 3.7287 -1.2813 0.8884
C 2.0866 0.3208 -0.6572
H 5.8163 -0.6347 -1.5357
H -2.5094 -0.5246 1.1872
H -1.8949 2.1327 -0.1083
H -4.2139 -0.4457 -2.5233
H 3.8116 0.6431 -1.8885
C -4.6609 0.6146 -0.0889
H -5.4791 0.5362 -0.8016
H 6.0289 -1.6455 -0.2401
H -0.0868 -0.7356 1.7352
C -3.3947 0.0296 -0.6445
C -1.7976 1.4532 0.7403
H -2.4390 -0.8958 -2.2908
H -2.4313 1.8384 1.5369
H 1.4613 0.9517 -1.2765
C -0.9108 -0.5532 -0.2211
C 4.2568 -0.6596 -0.2408

Structure: C=C(C)[C@@H]1CC[C@H](c2ccc(N)cc2)C1

39
C10H17N7O4S
C -0.1354 -0.3546 2.0051
N 2.4205 -2.4423 0.3719
O -0.6724 -2.6758 2.1914
H 2.3439 -5.1737 2.0660
C -0.3098 2.8492 0.5059
C -2.6342 2.9652 -3.9414
H -0.9284 0.2756 1.6070
N -2.5992 3.6895 -2.6945
C 0.4828 -1.1652 0.8696
H 1.4509 -3.6926 2.2942
N 2.1953 -4.2065 1.8553
H 0.6400 -1.1249 -1.2174
H -0.6102 1.8268 -2.7013
C -0.4711 -2.3568 0.8323
N 1.7857 -1.6236 1.3168
H -2.9046 1.9151 -3.8041
H -3.3635 4.2928 -2.4485
N -1.2944 3.7426 0.5632
H 0.5949 0.2778 2.5048
H -0.0986 -1.5863 3.8213
H 0.2802 2.7249 1.4007
H -1.4028 -2.0571 0.3422
H -0.0492 -3.2242 0.3288
O 2.0968 1.1917 0.4142
N 0.4655 -0.5023 -0.4381
H -3.3713 3.4287 -4.5891
C -0.7025 -1.4456 2.9281
S 1.2385 0.9151 -0.6954
C -0.8010 2.3543 -1.7789
O 3.6399 -4.3333 0.0966
C -0.0499 2.1209 -0.6535
H -1.6688 3.0124 -4.4453
C 2.8223 -3.7234 0.7566
O 1.7304 0.8602 -2.0329
H 3.0878 -2.0039 -0.2464
N -2.0449 3.9749 -0.4992
C -1.8079 3.3272 -1.6550
H 2.3723 -0.8305 1.5447
H -1.7277 -1.2226 3.2243

Structure: CNc1cc(S(=O)(=O)N[C@@]2(NNC(N)=O)CCOC2)cnn1